Computed conformers (isolated molecules, atoms numbered as in the SMILES, hydrogens last, ±0.4 kJ/mol)

**Cl[C@H](Br)Cc1cccs1**

conformer: shape | ΔE (kJ/mol)
1: Cl1-C2-C4-C5 -66°; C2-C4-C5-C6 96° | 0.00
2: Cl1-C2-C4-C5 -170°; C2-C4-C5-C6 77° | 1.61
3: Cl1-C2-C4-C5 63°; C2-C4-C5-C6 -82° | 4.27

**Cl[C@H](CBr)c1ccncc1**

1: Cl1-C2-C3-Br4 174°; Cl1-C2-C5-C6 -122° | 0.00
2: Cl1-C2-C3-Br4 66°; Cl1-C2-C5-C6 48° | 4.90
3: Cl1-C2-C3-Br4 -66°; Cl1-C2-C5-C6 -151° | 7.06

**Cl[C@H](C[C@@H]1CO1)C1CC1**

1: Cl1-C2-C3-C4 66°; C2-C3-C4-C5 141°; Cl1-C2-C7-C8 -80° | 0.00
2: Cl1-C2-C3-C4 63°; C2-C3-C4-C5 -101°; Cl1-C2-C7-C8 -81° | 3.60
3: Cl1-C2-C3-C4 175°; C2-C3-C4-C5 152°; Cl1-C2-C7-C8 -78° | 4.27
4: Cl1-C2-C3-C4 -65°; C2-C3-C4-C5 -94°; Cl1-C2-C7-C8 -83° | 5.34
5: Cl1-C2-C3-C4 175°; C2-C3-C4-C5 -88°; Cl1-C2-C7-C8 -78° | 5.99